Calculated bonds broken and formed (gas phase, 298.15 K, bond dissociation enthalpies in kJ/mol, machine-learned potential, ±2 kJ/mol)

C=Cc1cccc(C(=O)CCC)c1 + O -> C=Cc1cccc(C(=O)CO)c1 + CC: ΔH 44 kJ/mol
  broken: C-C in C=Cc1cccc(C(=O)CCC)c1 350, O-H in O 496
  formed: C-O in C=Cc1cccc(C(=O)CO)c1 379, C-H in CC 423

C=CCOc1cccc(O)c1 + Cl -> C=CCOc1cc(O)cc(Cl)c1 + [H][H]: ΔH 62 kJ/mol
  broken: C-H in C=CCOc1cccc(O)c1 471, Cl-H in Cl 431
  formed: C-Cl in C=CCOc1cc(O)cc(Cl)c1 405, H-H in [H][H] 435